# Vibrations (calculated, isolated molecules, harmonic)

## Oc1ncc2cc(CN[C@@H]3CCS[C@@H]4CCCO[C@@H]34)ccc2n1, C17H21N3O2S

Harmonic vibrations (cm^-1): 11, 17, 24, 65, 90, 108, 119, 154, 168, 193, 233, 253, 277, 296, 323, 341, 349, 355, 371, 386, 401, 420, 441, 478, 483, 499, 500, 535, 537, 539, 547, 577, 603, 650, 704, 719, 752, 792, 808, 812, 818, 840, 854, 861, 871, 884, 893, 899, 945, 954, 964, 973, 980, 981, 994, 998, 1031, 1050, 1057, 1093, 1118, 1129, 1148, 1155, 1160, 1166, 1180, 1183, 1213, 1219, 1226, 1235, 1241, 1266, 1268, 1279, 1294, 1321, 1323, 1331, 1341, 1344, 1361, 1372, 1374, 1379, 1385, 1399, 1404, 1415, 1417, 1422, 1444, 1472, 1484, 1485, 1490, 1495, 1497, 1510, 1514, 1548, 1618, 1654, 1680, 2939, 2982, 2990, 3023, 3031, 3032, 3040, 3042, 3045, 3085, 3087, 3090, 3095, 3108, 3108, 3155, 3156, 3170, 3210, 3530, 3805
Zero-point energy: 10.015 eV
Entropy at 298.15 K (vibrations below 60 cm^-1 counted as 60): 590.4 J/(mol K)
Rotational constants (GHz): 0.415, 0.118, 0.115

## Oc1ncc2cc(CN[C@@H]3CCS[C@H]4CCCO[C@H]43)ccc2n1, C17H21N3O2S

Harmonic vibrations (cm^-1): 18, 26, 35, 53, 80, 108, 130, 167, 178, 194, 210, 239, 272, 289, 298, 322, 351, 359, 379, 410, 419, 435, 476, 478, 500, 501, 513, 524, 540, 545, 602, 609, 635, 655, 697, 702, 744, 747, 787, 801, 817, 844, 858, 864, 868, 892, 902, 917, 931, 940, 949, 978, 981, 983, 997, 1000, 1026, 1039, 1067, 1070, 1087, 1124, 1136, 1146, 1150, 1154, 1185, 1201, 1216, 1218, 1223, 1237, 1245, 1268, 1275, 1278, 1303, 1313, 1330, 1333, 1336, 1347, 1361, 1369, 1373, 1374, 1395, 1399, 1408, 1417, 1418, 1423, 1445, 1479, 1482, 1490, 1492, 1493, 1497, 1507, 1509, 1549, 1620, 1655, 1682, 2968, 2969, 2971, 3014, 3020, 3021, 3052, 3056, 3057, 3072, 3073, 3078, 3101, 3108, 3118, 3158, 3167, 3180, 3209, 3531, 3806
Zero-point energy: 10.020 eV
Entropy at 298.15 K (vibrations below 60 cm^-1 counted as 60): 588.1 J/(mol K)
Rotational constants (GHz): 0.443, 0.162, 0.137

## C#COc1ccc(N(C)N)c(NO)c1, C9H11N3O2

Harmonic vibrations (cm^-1): 43, 89, 101, 114, 133, 192, 228, 237, 260, 330, 333, 340, 380, 385, 392, 404, 441, 458, 509, 532, 545, 571, 609, 618, 640, 721, 735, 768, 815, 863, 885, 922, 934, 987, 1049, 1065, 1087, 1132, 1144, 1160, 1198, 1210, 1262, 1303, 1310, 1343, 1366, 1389, 1454, 1477, 1498, 1499, 1514, 1543, 1646, 1660, 1673, 2229, 2964, 3089, 3138, 3212, 3226, 3242, 3389, 3479, 3488, 3544, 3826
Zero-point energy: 5.351 eV
Entropy at 298.15 K (vibrations below 60 cm^-1 counted as 60): 477.3 J/(mol K)
Rotational constants (GHz): 1.151, 0.432, 0.323

## O=C1[C@@H](OC(F)(F)F)CC[C@H]1C1CCC1, C10H13F3O2

Harmonic vibrations (cm^-1): 20, 27, 56, 77, 105, 128, 144, 191, 222, 259, 328, 346, 372, 404, 463, 519, 559, 598, 619, 634, 648, 686, 692, 772, 787, 851, 872, 893, 912, 937, 940, 958, 978, 992, 1032, 1044, 1086, 1103, 1115, 1154, 1176, 1187, 1194, 1204, 1215, 1244, 1258, 1261, 1270, 1275, 1282, 1293, 1299, 1320, 1324, 1334, 1348, 1390, 1408, 1483, 1491, 1500, 1512, 1517, 1814, 3033, 3044, 3052, 3053, 3065, 3067, 3071, 3072, 3110, 3115, 3128, 3136, 3140
Zero-point energy: 6.088 eV
Entropy at 298.15 K (vibrations below 60 cm^-1 counted as 60): 493.8 J/(mol K)
Rotational constants (GHz): 1.438, 0.285, 0.267

## NNc1occ2nc(/C=C/c3ccccc3C=O)nc([N+](=O)[O-])c12, C15H11N5O4

Harmonic vibrations (cm^-1): 20, 26, 37, 40, 62, 82, 103, 112, 137, 166, 186, 194, 208, 214, 231, 238, 276, 291, 316, 334, 374, 418, 433, 447, 456, 476, 529, 536, 556, 568, 598, 610, 644, 667, 673, 695, 704, 742, 764, 775, 779, 791, 800, 824, 848, 882, 888, 906, 946, 949, 974, 999, 1009, 1018, 1034, 1047, 1066, 1113, 1124, 1179, 1213, 1217, 1224, 1227, 1282, 1288, 1308, 1321, 1327, 1339, 1348, 1366, 1381, 1432, 1457, 1483, 1487, 1510, 1526, 1597, 1614, 1623, 1646, 1649, 1656, 1682, 1699, 1755, 2919, 3172, 3186, 3191, 3200, 3211, 3218, 3319, 3475, 3566, 3644
Zero-point energy: 6.873 eV
Entropy at 298.15 K (vibrations below 60 cm^-1 counted as 60): 618.9 J/(mol K)
Rotational constants (GHz): 0.591, 0.104, 0.091

## NNc1occ2nc(/C=C\c3ccccc3C=O)nc([N+](=O)[O-])c12, C15H11N5O4

Harmonic vibrations (cm^-1): 15, 22, 32, 43, 57, 86, 104, 108, 122, 180, 189, 202, 211, 226, 237, 250, 268, 290, 326, 370, 391, 418, 424, 444, 467, 505, 524, 544, 560, 564, 589, 613, 638, 664, 676, 691, 730, 736, 753, 765, 775, 788, 793, 810, 824, 862, 880, 900, 938, 948, 972, 991, 1005, 1020, 1032, 1046, 1062, 1112, 1127, 1174, 1178, 1217, 1222, 1226, 1236, 1290, 1308, 1318, 1332, 1347, 1362, 1379, 1415, 1427, 1457, 1482, 1488, 1507, 1526, 1594, 1614, 1619, 1647, 1648, 1654, 1681, 1700, 1749, 2924, 3172, 3175, 3180, 3195, 3200, 3210, 3318, 3475, 3566, 3645
Zero-point energy: 6.867 eV
Entropy at 298.15 K (vibrations below 60 cm^-1 counted as 60): 614.9 J/(mol K)
Rotational constants (GHz): 0.486, 0.152, 0.131